Reaction thermochemistry (computed, isolated molecules, 298.15 K, ±0.5 to 1.1 kcal/mol)

| reaction | type | heat of reaction (kcal/mol) | ΔG (kcal/mol) |
| --- | --- | --- | --- |
| c1ccc(CC2COOC2)cc1 + ClCl ⇌ Clc1ccccc1CC1COOC1 + Cl | chlorination of the aromatic ring | -31.6 | -30.3 |
| OB(O)OC[SiH3] + ClCl ⇌ OB(O)OC([SiH3])Cl + Cl | chlorination of a saturated carbon | -30.7 | -30.1 |
| N#CC1CCC(CN)CC1CO ⇌ C=C1CC(CN)CCC1C#N + O | loss of water | 8.6 | -2.4 |
| c1csc(-c2cccs2)c1 + ClCl ⇌ Clc1csc(-c2cccs2)c1 + Cl | chlorination of the aromatic ring | -27.5 | -27.5 |
| CC(=O)NCOC(=O)O + ClCl ⇌ CC(=O)NC(Cl)OC(=O)O + Cl | chlorination of a saturated carbon | -28.9 | -27.8 |
| CC(=O)Nc1c[nH]c2cc(F)ccc12 + O[N+](=O)[O-] ⇌ CC(=O)Nc1c[nH]c2cc(F)cc([N+](=O)[O-])c12 + O | nitration of the aromatic ring with nitric acid | -30.0 | -28.0 |
| CC(=O)Nc1nc(C(=O)C(=O)OCF)nnc1C(F)(F)F + O ⇌ CC(=O)Nc1nc(C(=O)C(=O)O)nnc1C(F)(F)F + OCF | hydrolysis of the C(=O)-O bond | -0.4 | -2.2 |
| O=S(=O)(CCO)NCCc1ccccc1 + O[N+](=O)[O-] ⇌ O=[N+]([O-])c1ccccc1CCNS(=O)(=O)CCO + O | nitration of the aromatic ring with nitric acid | -27.5 | -25.9 |
| CNc1cccc(C#CNC(C)=O)c1S(N)(=O)=O + ClCl ⇌ CNc1c(Cl)ccc(C#CNC(C)=O)c1S(N)(=O)=O + Cl | chlorination of the aromatic ring | -20.5 | -19.8 |
| C#Cc1ccc(O)cc1Cl + C ⇌ C#C + Cc1ccc(O)cc1Cl | exchange of groups with methane | 6.6 | 6.5 |
| CC#CC1COC(=O)C1C(=O)OC + [H][H] ⇌ CC=CC1COC(=O)C1C(=O)OC | hydrogenation of the C#C bond to C=C | -39.2 | -29.5 |
| NC(=O)CNCC(N)=O + ClCl ⇌ NC(=O)CNC(Cl)C(N)=O + Cl | chlorination of a saturated carbon | -31.1 | -31.1 |